Enthalpies of isomers (calculated, gas phase, 298.15 K)

**C14H16ClNOS2 (±1.2 kJ/mol)**

isomer                                          enthalpy above the lowest of these (kJ/mol)
CN(CCl)c1ccccc1C(=O)[C@@H]1C[C@H]2SCS[C@H]21    0.0
CN(CCl)c1ccccc1C(=O)[C@@H]1C[C@@H]2SCS[C@@H]21  2.8

**C7H10N4O2S (±3 kJ/mol)**

isomer                               enthalpy above the lowest of these (kJ/mol)
O=C(Oc1nnc[nH]1)N1CCCSC1             91.7
CC(=O)N[C@@H](N)c1nc(S)cnc1O         0.0
CS(=O)(=O)[C@@H](c1cnncn1)[C@H]1CN1  335.4
O=C(c1nnon1)[C@@H]1CCSCNC1           380.7
Cc1cnc(NS(=O)(=O)C2CC2)nn1           266.1
CS(=O)(=O)[C@@H]1CCNc2nncnc21        177.0

**C8H11N (±0.8 kJ/mol)**

isomer                     enthalpy above the lowest of these (kJ/mol)
C#CC[C@@H]1N[C@H]1C(=C)C   0.5
C#CC[C@@H]1N[C@@H]1C(=C)C  0.0

**C14H16O (±1 kJ/mol)**

isomer                     enthalpy above the lowest of these (kJ/mol)
O=C(/C=C\Cc1ccccc1)CC1CC1  7.0
O=C(/C=C/Cc1ccccc1)CC1CC1  0.0

**C8H16NOPS (±0.9 kJ/mol)**

isomer                            enthalpy above the lowest of these (kJ/mol)
C=C[C@@H](N/C=C\[S@@](C)=O)P(C)C  2.7
C=C[C@@H](N/C=C\[S@](C)=O)P(C)C   0.0
C=C[C@@H](N/C=C/[S@](C)=O)P(C)C   9.3
C=C[C@@H](N/C=C/[S@@](C)=O)P(C)C  9.5

**C10H16O (±0.9 kJ/mol)**

isomer                        enthalpy above the lowest of these (kJ/mol)
C=C[C@H]1CC[C@@H](C(C)=O)CC1  2.3
C=C[C@H]1CC[C@H](C(C)=O)CC1   0.0

**C19H27NS2 (±1.3 kJ/mol)**

isomer                                            enthalpy above the lowest of these (kJ/mol)
c1cc2c(cn1)CC[C@@H](C[C@@]13CCCCC[C@@H]1SCC3)CS2  9.1
c1cc2c(cn1)CC[C@@H](C[C@]13CCCCC[C@@H]1SCC3)CS2   0.5
c1cc2c(cn1)CC[C@@H](C[C@]13CCCCC[C@H]1SCC3)CS2    0.6
c1cc2c(cn1)CC[C@@H](C[C@@]13CCCCC[C@H]1SCC3)CS2   0.0

**C12H23N (±1 kJ/mol)**

isomer                       enthalpy above the lowest of these (kJ/mol)
C1CCC[C@@H]2CNCCC[C@@H]2CC1  0.0
C1CCC[C@@H]2CNCCC[C@H]2CC1   1.4